Computed tautomers (isolated molecules, 298.15 K, ±1.9 kJ/mol)

tautomer A: tautomer B, ΔH (A to B) (kJ/mol), ΔG (A to B) (kJ/mol)
- C=C(O)N=C(N)C(O)NCF: CC(=O)NC(N)C(=O)NCF, -154.5, -157.2
- CC(=O)N=C(N)C(O)NCF: CC(=O)NC(N)C(=O)NCF, -65.5, -68.3
- C=C(O)NC(N)=C(O)NCF: CC(=O)NC(N)C(=O)NCF, -208.0, -212.0
- CC(O)=NC(N)C(O)=NCF: CC(=O)NC(N)C(=O)NCF, -99.6, -103.3
- CC=C(O)C(O)CC1=CC1: C=CC(O)C(=O)CC1CC1, -131.3, -129.5
- CCC(=O)C(=O)CC1CC1: C=CC(O)C(=O)CC1CC1, 52.7, 54.2
- C=CC(O)C(O)=CC1CC1: C=CC(O)C(=O)CC1CC1, -46.0, -47.2
- CCC(=O)C(O)=CC1CC1: C=CC(O)C(=O)CC1CC1, 52.9, 53.1
- CCC(N)C=C(O)O: CCC(N)CC(=O)O, -85.3, -84.4